# Geometry and vibrations, computed (gas phase, Å, at the energy minimum)

## NN[C@H]1CCC[C@H]2[C@@H](CC1)c1ocnc1[C@H]2/C=C\c1ccccn1, C19H24N4O

Frequencies (harmonic, cm-1): 26, 34, 46, 65, 73, 89, 108, 127, 133, 152, 185, 206, 226, 238, 269, 286, 304, 327, 338, 367, 372, 412, 420, 422, 439, 480, 497, 505, 521, 530, 556, 619, 648, 653, 686, 711, 726, 750, 764, 766, 798, 812, 825, 834, 844, 847, 876, 895, 908, 922, 928, 945, 955, 978, 986, 996, 1000, 1006, 1014, 1021, 1043, 1062, 1070, 1084, 1093, 1103, 1118, 1121, 1137, 1143, 1161, 1169, 1171, 1195, 1207, 1229, 1230, 1241, 1249, 1256, 1284, 1286, 1292, 1300, 1311, 1316, 1322, 1323, 1330, 1349, 1356, 1356, 1367, 1393, 1396, 1406, 1408, 1418, 1423, 1434, 1467, 1481, 1487, 1491, 1504, 1505, 1509, 1519, 1521, 1614, 1635, 1681, 1691, 1696, 2905, 3014, 3018, 3026, 3035, 3038, 3048, 3058, 3060, 3061, 3072, 3076, 3083, 3093, 3148, 3170, 3177, 3189, 3202, 3211, 3282, 3421, 3520, 3567
Zero-point energy: 258.6 kcal/mol
Entropy at 298.15 K (vibrations below 60 cm^-1 counted as 60): 617.0 J/(mol K)
Rotational constants (GHz): 0.408, 0.127, 0.104

48
NN[C@H]1CCC[C@H]2[C@@H](CC1)c1ocnc1[C@H]2/C=C\c1ccccn1 C19H24N4O
N 1.458 4.759 -3.245
N 0.275 4.574 -2.474
C 0.186 3.266 -1.819
C 1.169 3.217 -0.641
C 1.973 1.924 -0.537
C 1.164 0.631 -0.534
C 0.178 0.492 0.618
C -1.129 1.382 0.556
C -1.688 1.723 -0.838
C -1.272 3.076 -1.413
C -2.025 0.470 1.309
O -3.293 0.579 1.799
C -3.535 -0.677 2.276
N -2.578 -1.535 2.123
C -1.593 -0.780 1.496
C -0.255 -1.006 0.871
C -0.369 -1.831 -0.381
C -0.027 -3.116 -0.534
C 0.492 -4.023 0.503
C -0.010 -4.035 1.808
C 0.527 -4.929 2.723
C 1.538 -5.786 2.311
C 1.952 -5.722 0.985
N 1.446 -4.874 0.091
H 2.176 5.132 -2.640
H 1.795 3.868 -3.603
H -0.495 4.671 -3.122
H 0.460 2.476 -2.541
H 1.873 4.043 -0.752
H 0.631 3.416 0.286
H 2.669 1.883 -1.379
H 2.586 1.961 0.367
H 1.862 -0.207 -0.475
H 0.650 0.513 -1.489
H 0.690 0.795 1.535
H -0.962 2.314 1.099
H -1.454 0.919 -1.539
H -2.777 1.738 -0.757
H -1.522 3.861 -0.694
H -1.891 3.257 -2.296
H -4.493 -0.832 2.740
H 0.462 -1.471 1.548
H -0.770 -1.317 -1.248
H -0.102 -3.560 -1.519
H -0.830 -3.387 2.084
H 0.152 -4.963 3.737
H 1.984 -6.501 2.987
H 2.721 -6.391 0.620

## NN[C@H]1CCC[C@@H]2[C@H](/C=C/c3ccccn3)c3ncoc3[C@H]2CC1, C19H24N4O

Frequencies (harmonic, cm-1): 19, 29, 38, 46, 72, 81, 95, 132, 138, 168, 186, 204, 215, 221, 246, 254, 302, 308, 321, 344, 357, 408, 418, 426, 453, 471, 486, 510, 518, 540, 565, 627, 648, 664, 669, 704, 736, 750, 753, 759, 788, 810, 830, 834, 844, 874, 879, 895, 904, 916, 932, 939, 943, 964, 983, 1003, 1006, 1009, 1013, 1021, 1029, 1066, 1069, 1069, 1088, 1099, 1114, 1117, 1128, 1151, 1155, 1162, 1164, 1184, 1216, 1223, 1230, 1250, 1263, 1269, 1274, 1283, 1290, 1300, 1309, 1312, 1325, 1333, 1341, 1348, 1354, 1361, 1366, 1372, 1379, 1397, 1406, 1411, 1418, 1433, 1465, 1485, 1490, 1491, 1506, 1510, 1510, 1517, 1522, 1613, 1635, 1682, 1701, 1706, 3017, 3018, 3022, 3023, 3026, 3038, 3039, 3043, 3046, 3066, 3068, 3073, 3086, 3090, 3167, 3168, 3174, 3185, 3199, 3213, 3282, 3447, 3513, 3567
Zero-point energy: 258.4 kcal/mol
Entropy at 298.15 K (vibrations below 60 cm^-1 counted as 60): 622.9 J/(mol K)
Rotational constants (GHz): 0.354, 0.127, 0.101

48
NN[C@H]1CCC[C@@H]2[C@H](/C=C/c3ccccn3)c3ncoc3[C@H]2CC1 C19H24N4O
N -4.991 -2.056 2.588
N -4.376 -0.775 2.528
C -2.911 -0.764 2.440
C -2.370 -1.450 1.178
C -2.536 -0.646 -0.121
C -1.260 -0.003 -0.668
C -0.615 1.111 0.152
C 0.573 1.826 -0.636
C 1.183 0.990 -1.724
C 2.422 0.489 -1.704
C 2.985 -0.326 -2.788
C 4.310 -0.762 -2.708
C 4.839 -1.527 -3.736
C 4.027 -1.838 -4.818
C 2.719 -1.364 -4.812
N 2.197 -0.629 -3.832
C 1.504 2.118 0.490
N 2.686 2.824 0.699
C 2.965 2.552 1.932
O 2.089 1.720 2.573
C 1.167 1.465 1.604
C -0.082 0.666 1.563
C -1.009 0.993 2.742
C -2.496 0.694 2.591
H -4.982 -2.349 3.555
H -4.475 -2.748 2.054
H -4.770 -0.302 1.724
H -2.555 -1.319 3.314
H -2.877 -2.411 1.072
H -1.321 -1.710 1.321
H -2.910 -1.311 -0.902
H -3.308 0.119 0.001
H -0.516 -0.788 -0.834
H -1.494 0.402 -1.655
H -1.359 1.892 0.335
H 0.175 2.733 -1.097
H 0.574 0.786 -2.596
H 3.079 0.687 -0.865
H 4.909 -0.493 -1.848
H 5.862 -1.873 -3.695
H 4.388 -2.430 -5.645
H 2.056 -1.588 -5.638
H 3.798 2.903 2.514
H 0.154 -0.400 1.551
H -0.917 2.065 2.936
H -0.625 0.490 3.633
H -3.006 1.072 3.477
H -2.900 1.267 1.752

## NN[C@H]1CCC[C@@H]2[C@@H](/C=C/c3ccccn3)c3ncoc3[C@H]2CC1, C19H24N4O

Frequencies (harmonic, cm-1): 17, 23, 32, 47, 64, 84, 104, 117, 145, 166, 174, 206, 225, 241, 246, 263, 283, 292, 312, 341, 366, 380, 408, 423, 433, 472, 498, 508, 525, 526, 564, 600, 628, 642, 648, 694, 719, 752, 766, 780, 794, 805, 829, 835, 846, 869, 885, 892, 907, 916, 937, 950, 977, 982, 984, 999, 1008, 1010, 1010, 1035, 1056, 1068, 1071, 1081, 1091, 1106, 1118, 1128, 1132, 1146, 1157, 1164, 1177, 1187, 1208, 1222, 1226, 1240, 1262, 1263, 1279, 1283, 1292, 1303, 1306, 1319, 1320, 1330, 1332, 1337, 1346, 1359, 1366, 1373, 1378, 1396, 1402, 1410, 1411, 1424, 1467, 1487, 1490, 1496, 1505, 1507, 1510, 1521, 1521, 1614, 1635, 1675, 1694, 1708, 2994, 3010, 3013, 3018, 3030, 3036, 3043, 3050, 3052, 3059, 3062, 3077, 3086, 3098, 3150, 3161, 3168, 3185, 3199, 3213, 3282, 3454, 3470, 3579
Zero-point energy: 258.1 kcal/mol
Entropy at 298.15 K (vibrations below 60 cm^-1 counted as 60): 625.3 J/(mol K)
Rotational constants (GHz): 0.309, 0.126, 0.103

48
NN[C@H]1CCC[C@@H]2[C@@H](/C=C/c3ccccn3)c3ncoc3[C@H]2CC1 C19H24N4O
N -4.922 1.864 -1.690
N -4.001 1.521 -0.654
C -2.866 2.442 -0.614
C -2.051 2.058 0.621
C -0.681 2.743 0.731
C 0.505 1.777 0.688
C 0.459 0.742 -0.426
C 1.760 -0.148 -0.431
C 1.604 -1.355 0.433
C 2.308 -1.569 1.549
C 2.135 -2.738 2.419
C 2.953 -2.895 3.541
C 2.784 -4.005 4.356
C 1.802 -4.928 4.026
C 1.033 -4.688 2.891
N 1.182 -3.629 2.101
C 1.894 -0.411 -1.896
N 2.688 -1.177 -2.741
C 2.286 -0.812 -3.915
O 1.301 0.137 -3.942
C 1.077 0.363 -2.617
C 0.208 1.305 -1.869
C -1.251 1.309 -2.349
C -2.090 2.522 -1.936
H -5.837 1.560 -1.391
H -4.707 1.386 -2.558
H -3.657 0.574 -0.777
H -3.301 3.431 -0.453
H -2.665 2.279 1.493
H -1.923 0.972 0.626
H -0.569 3.477 -0.068
H -0.624 3.311 1.659
H 1.429 2.355 0.593
H 0.573 1.238 1.637
H -0.363 0.045 -0.238
H 2.610 0.442 -0.071
H 0.856 -2.084 0.141
H 3.068 -0.855 1.850
H 3.708 -2.153 3.761
H 3.407 -4.146 5.228
H 1.629 -5.809 4.626
H 0.257 -5.386 2.603
H 2.626 -1.169 -4.870
H 0.603 2.325 -1.951
H -1.726 0.372 -2.038
H -1.223 1.279 -3.440
H -2.836 2.719 -2.708
H -1.450 3.407 -1.930